**Vibrations (computed, gas phase, harmonic)**

NC(=O)[C@H]1OCN[C@H]2CCS[C@@H](C[C@@H]3CCC[C@H](NO)C3)[C@]21Br, C15H26BrN3O3S:

Vibrational wavenumbers, cm⁻¹: 22, 38, 40, 48, 86, 93, 103, 124, 134, 146, 149, 169, 174, 182, 209, 239, 267, 276, 288, 296, 304, 320, 332, 349, 368, 377, 391, 414, 440, 455, 467, 475, 484, 493, 529, 540, 574, 588, 635, 644, 668, 710, 735, 792, 797, 801, 849, 854, 872, 880, 886, 910, 922, 956, 964, 967, 974, 1000, 1018, 1030, 1037, 1054, 1066, 1073, 1081, 1092, 1096, 1100, 1111, 1127, 1128, 1147, 1164, 1171, 1190, 1202, 1218, 1235, 1243, 1253, 1268, 1290, 1290, 1299, 1306, 1314, 1318, 1331, 1338, 1348, 1359, 1361, 1364, 1368, 1381, 1386, 1395, 1396, 1399, 1408, 1410, 1413, 1421, 1482, 1485, 1488, 1491, 1493, 1495, 1500, 1508, 1511, 1515, 1602, 1767, 2978, 2998, 3000, 3003, 3011, 3019, 3023, 3024, 3029, 3034, 3048, 3052, 3069, 3073, 3077, 3082, 3089, 3094, 3110, 3123, 3140, 3468, 3529, 3607, 3750, 3839
Zero-point energy: 1103.0 kJ/mol
Entropy at 298.15 K (vibrations below 60 cm^-1 counted as 60): 661.4 J/(mol K)
Rotational constants (GHz): 0.324, 0.119, 0.112

NC(=O)[C@H]1OCSC[C@@H]1NC(=O)c1ncc2ccccc2n1, C14H14N4O3S:

Vibrational wavenumbers, cm⁻¹: 19, 30, 46, 55, 75, 91, 98, 133, 171, 174, 209, 252, 265, 269, 312, 329, 340, 363, 380, 400, 409, 434, 469, 487, 505, 514, 524, 574, 600, 610, 630, 649, 658, 675, 734, 749, 760, 789, 796, 801, 838, 841, 855, 888, 914, 931, 964, 969, 990, 999, 1010, 1024, 1031, 1040, 1095, 1110, 1126, 1141, 1153, 1162, 1176, 1208, 1238, 1263, 1268, 1284, 1294, 1319, 1336, 1341, 1354, 1366, 1375, 1383, 1416, 1423, 1438, 1471, 1482, 1486, 1529, 1550, 1605, 1614, 1624, 1666, 1752, 1760, 3010, 3017, 3038, 3050, 3140, 3142, 3148, 3181, 3192, 3205, 3213, 3516, 3601, 3742
Zero-point energy: 727.8 kJ/mol
Entropy at 298.15 K (vibrations below 60 cm^-1 counted as 60): 588.4 J/(mol K)
Rotational constants (GHz): 0.576, 0.129, 0.111

NC(=O)[C@H]1S[C@H]2CC[C@H](OCOC(=O)C3CC3)[C@@]21C(F)F, C13H17F2NO4S:

Vibrational wavenumbers, cm⁻¹: 24, 45, 52, 70, 84, 89, 103, 107, 126, 138, 180, 183, 205, 223, 231, 258, 279, 289, 307, 352, 361, 370, 400, 437, 477, 494, 525, 539, 551, 603, 628, 649, 674, 683, 746, 759, 787, 793, 795, 828, 841, 845, 856, 896, 930, 942, 950, 970, 1010, 1039, 1060, 1065, 1069, 1088, 1097, 1110, 1112, 1121, 1123, 1135, 1142, 1152, 1178, 1180, 1195, 1215, 1216, 1224, 1226, 1273, 1279, 1296, 1310, 1315, 1321, 1335, 1378, 1394, 1409, 1416, 1420, 1439, 1468, 1471, 1480, 1510, 1521, 1535, 1644, 1767, 1782, 3021, 3045, 3055, 3080, 3094, 3097, 3103, 3137, 3155, 3161, 3163, 3165, 3221, 3254, 3266, 3553, 3704
Zero-point energy: 792.3 kJ/mol
Entropy at 298.15 K (vibrations below 60 cm^-1 counted as 60): 610.2 J/(mol K)
Rotational constants (GHz): 0.460, 0.193, 0.171

NC(=O)[C@H]1S[C@H]2CC[C@@H](OCOC(=O)C3CC3)[C@]21C(F)F, C13H17F2NO4S:

Vibrational wavenumbers, cm⁻¹: 38, 48, 56, 63, 78, 91, 109, 130, 131, 145, 158, 183, 201, 219, 234, 255, 280, 287, 334, 350, 372, 393, 443, 470, 484, 509, 547, 551, 560, 601, 626, 648, 670, 691, 744, 749, 754, 784, 810, 820, 839, 846, 883, 930, 932, 940, 968, 976, 1011, 1032, 1041, 1052, 1053, 1077, 1080, 1088, 1104, 1128, 1131, 1136, 1146, 1164, 1176, 1187, 1208, 1209, 1222, 1224, 1238, 1259, 1289, 1295, 1315, 1326, 1346, 1351, 1385, 1392, 1396, 1402, 1417, 1426, 1451, 1469, 1486, 1506, 1508, 1512, 1654, 1768, 1787, 3001, 3038, 3061, 3069, 3073, 3080, 3102, 3110, 3134, 3159, 3159, 3169, 3219, 3252, 3268, 3541, 3664
Zero-point energy: 792.4 kJ/mol
Entropy at 298.15 K (vibrations below 60 cm^-1 counted as 60): 605.7 J/(mol K)
Rotational constants (GHz): 0.488, 0.222, 0.209

NC(=O)[C@H]1S[C@@H]2CCC[C@H]2[C@]2(O)CCN[C@H]12, C11H18N2O2S:

Vibrational wavenumbers, cm⁻¹: 38, 45, 71, 104, 130, 162, 184, 204, 236, 242, 281, 305, 332, 360, 376, 388, 448, 487, 514, 548, 596, 615, 635, 658, 672, 694, 719, 752, 791, 812, 825, 836, 864, 912, 917, 925, 952, 976, 980, 1020, 1026, 1049, 1070, 1097, 1106, 1122, 1125, 1127, 1160, 1179, 1186, 1207, 1214, 1244, 1254, 1261, 1270, 1290, 1291, 1304, 1317, 1331, 1341, 1347, 1352, 1362, 1382, 1403, 1422, 1460, 1486, 1495, 1500, 1504, 1522, 1532, 1635, 1742, 3005, 3011, 3038, 3049, 3050, 3061, 3062, 3066, 3072, 3088, 3100, 3112, 3121, 3128, 3509, 3597, 3620, 3731
Zero-point energy: 770.0 kJ/mol
Entropy at 298.15 K (vibrations below 60 cm^-1 counted as 60): 503.6 J/(mol K)
Rotational constants (GHz): 0.616, 0.496, 0.387

NC(=O)[C@H]1S[C@@H]2CCC[C@H]2[C@]2(O)CCN[C@@H]12, C11H18N2O2S:

Vibrational wavenumbers, cm⁻¹: 40, 55, 68, 84, 134, 161, 206, 214, 246, 270, 283, 320, 352, 381, 385, 402, 413, 436, 472, 490, 532, 584, 612, 676, 711, 723, 758, 765, 783, 814, 820, 835, 890, 904, 911, 916, 941, 965, 983, 998, 1017, 1039, 1063, 1084, 1110, 1117, 1132, 1136, 1148, 1178, 1191, 1199, 1215, 1251, 1259, 1269, 1271, 1281, 1296, 1306, 1308, 1325, 1333, 1342, 1352, 1359, 1369, 1395, 1406, 1440, 1484, 1487, 1495, 1504, 1522, 1526, 1603, 1723, 3010, 3021, 3045, 3050, 3054, 3056, 3059, 3062, 3072, 3096, 3098, 3111, 3125, 3126, 3547, 3574, 3721, 3743
Zero-point energy: 769.4 kJ/mol
Entropy at 298.15 K (vibrations below 60 cm^-1 counted as 60): 504.2 J/(mol K)
Rotational constants (GHz): 0.650, 0.509, 0.357